Computed vibrations (gas phase, harmonic):

CC(=O)OCCCCOS(C)(=O)=O, C7H14O5S

Frequencies (harmonic, cm-1): 3, 28, 42, 64, 100, 112, 130, 156, 209, 223, 233, 264, 318, 320, 330, 404, 447, 475, 498, 536, 561, 613, 653, 763, 807, 820, 829, 866, 934, 963, 987, 992, 1007, 1026, 1063, 1079, 1091, 1125, 1157, 1210, 1247, 1258, 1277, 1318, 1339, 1369, 1389, 1394, 1409, 1413, 1430, 1433, 1463, 1468, 1483, 1486, 1489, 1494, 1498, 1525, 1792, 3037, 3050, 3064, 3070, 3071, 3073, 3088, 3117, 3132, 3144, 3145, 3175, 3177, 3185
Zero-point energy: 579.8 kJ/mol
Entropy at 298.15 K (vibrations below 60 cm^-1 counted as 60): 511.3 J/(mol K)
Rotational constants (GHz): 1.010, 0.540, 0.426

CO[C@H](N(C)CCl)[P@](C)c1ccc(N(N)C(C)(C)C)cc1, C15H27ClN3OP

Frequencies (harmonic, cm-1): 16, 27, 43, 56, 66, 71, 82, 87, 94, 134, 137, 158, 173, 185, 192, 200, 212, 225, 228, 243, 263, 282, 286, 300, 307, 318, 345, 348, 372, 384, 391, 403, 411, 413, 439, 462, 479, 550, 557, 572, 621, 626, 646, 714, 734, 751, 799, 812, 841, 851, 893, 907, 911, 916, 933, 944, 947, 961, 964, 970, 981, 988, 1032, 1048, 1059, 1081, 1126, 1129, 1130, 1146, 1159, 1178, 1188, 1198, 1202, 1244, 1249, 1254, 1268, 1289, 1295, 1305, 1318, 1322, 1327, 1336, 1381, 1394, 1401, 1421, 1423, 1425, 1457, 1465, 1469, 1476, 1479, 1493, 1494, 1494, 1497, 1498, 1505, 1512, 1518, 1520, 1529, 1532, 1600, 1640, 1669, 2977, 3003, 3018, 3030, 3034, 3038, 3044, 3076, 3089, 3095, 3108, 3110, 3112, 3119, 3119, 3133, 3143, 3146, 3146, 3150, 3166, 3168, 3176, 3187, 3202, 3451, 3566
Zero-point energy: 1076.6 kJ/mol
Entropy at 298.15 K (vibrations below 60 cm^-1 counted as 60): 697.7 J/(mol K)
Rotational constants (GHz): 0.512, 0.150, 0.133